**Isomers (computed, isolated molecules, 298.15 K)**

**C5H10OS (±1.4 kJ/mol)**

isomer	relative enthalpy (kJ/mol)
CC(C)(C=O)CS	0
O=CCCCCS	16
SCOCC1CC1	125

**C2HF2N3S (±1.5 kJ/mol)**

isomer	relative enthalpy (kJ/mol)
FC(F)c1nnsn1	0
FC(F)c1nnns1	50

**C6H9N3O (±1.9 kJ/mol)**

isomer	relative enthalpy (kJ/mol)
Nc1nccc(CCO)n1	0
CN(C)c1nccc(O)n1	13
COCc1ccnc(N)n1	54
COc1ccnc(CN)n1	62

**C8H13N5O2S (±3 kJ/mol)**

isomer	relative enthalpy (kJ/mol)
O=C(NC1CCN(CO)CC1)c1nnsn1	0
CCO[C@H]1CCN(C(=O)Nc2nnsn2)C1	3
NC(=O)[C@]1(SCc2nnon2)CCCCN1	115
CN(C)c1nnc(S)c(OC/C=N/O)c1N	242
Cc1nc([C@H](/C=N\O/C=N\O)NCN)cs1	287
O=[N+]([O-])[C@H]1CCCC[C@@H]1SCn1cnnn1	293

**C13H14O2 (±1 kJ/mol)**

isomer	relative enthalpy (kJ/mol)
CC(=O)/C=C/c1cccc(CC(C)=O)c1	0
CC(=O)/C=C\c1cccc(CC(C)=O)c1	18

**C8H12O2 (±0.8 kJ/mol)**

isomer	relative enthalpy (kJ/mol)
C[C@H]1C[C@@H](C2CC2)C(=O)O1	0
C[C@H]1C[C@H](C2CC2)C(=O)O1	0